## Calculated proton affinity by substituent (isolated molecules, 298.15 K, from a machine-learned potential, ±1.9 kJ/mol)

| substituent | molecule | product | proton affinity (kJ/mol) |
| --- | --- | --- | --- |
| silyl | N#CCCC([SiH3])CN | N#CCCC([SiH3])C[NH3+] | 931.0 |
| H | N#CCCCCN | N#CCCCC[NH3+] | 932.5 |
| methyl | CC(CN)CCC#N | CC(C[NH3+])CCC#N | 936.5 |
| cyclopropyl | N#CCCC(CN)C1CC1 | N#CCCC(C[NH3+])C1CC1 | 940.9 |
| carboxymethyl | N#CCCC(CN)CC(=O)O | N#CCCC(C[NH3+])CC(=O)O | 971.3 |